# Computed conformers (isolated molecules, atoms numbered as in the SMILES, hydrogens last, ±0.1 kcal/mol)

## CC(C)(C)N[C@H](C(=O)O)[C@@H]1CO1

conformer: shape, energy above the lowest (kcal/mol)
1: C1-C2-N5-C6 -65°; C2-N5-C6-C7 -99°; N5-C6-C7-O8 166°; C6-C7-O9-H24 6°; N5-C6-C10-C11 36°; hydrogen bond N5-H···O12 2.17 Å; hydrogen bond O9-H···N5 1.90 Å, 0.00
2: C1-C2-N5-C6 66°; C2-N5-C6-C7 -123°; N5-C6-C7-O8 177°; C6-C7-O9-H24 -1°; N5-C6-C10-C11 131°; hydrogen bond O9-H···N5 1.85 Å, 1.58
3: C1-C2-N5-C6 -66°; C2-N5-C6-C7 -115°; N5-C6-C7-O8 8°; C6-C7-O9-H24 8°; N5-C6-C10-C11 -106°; hydrogen bond N5-H···O8 2.16 Å; hydrogen bond O9-H···O12 1.88 Å, 2.40
4: C1-C2-N5-C6 170°; C2-N5-C6-C7 -88°; N5-C6-C7-O8 -19°; C6-C7-O9-H24 178°; N5-C6-C10-C11 170°, 3.77

## CO[C@]12CCNCCC[C@@H]1CCNCC2

1: C1-O2-C3-C4 57°, 0.00
2: C1-O2-C3-C4 -71°, 1.42
3: C1-O2-C3-C4 -57°, 3.50
4: C1-O2-C3-C4 -75°, 4.05

## CC(=O)[C@H]1CCC(=O)O1

1: C1-C2-C4-C5 -98°, 0.00
2: C1-C2-C4-C5 -136°, 0.09
3: C1-C2-C4-C5 93°, 1.45
4: C1-C2-C4-C5 83°, 2.97

## CN(C)[C@H]1CC[C@H](C(=O)/C(Cl)=C/c2cc[nH]c2O)[C@H](C(F)(F)F)C1

1: C1-N2-C4-C5 59°; C6-C7-C8-O9 -75°; C7-C8-C10-Cl11 -10°; C10-C12-C13-C14 -159°; N16-C17-O18-H41 165°; N2 on C4 axial; C8 on C7 axial; C20 on C19 equatorial, 0.00
2: C1-N2-C4-C5 57°; C6-C7-C8-O9 -54°; C7-C8-C10-Cl11 -166°; C10-C12-C13-C14 16°; N16-C17-O18-H41 -158°; N2 on C4 axial; C8 on C7 axial; C20 on C19 equatorial, 1.06
3: C1-N2-C4-C5 -52°; C6-C7-C8-O9 -18°; C7-C8-C10-Cl11 -8°; C10-C12-C13-C14 -159°; N16-C17-O18-H41 165°; N2 on C4 equatorial; C8 on C7 equatorial; C20 on C19 axial, 1.85
4: C1-N2-C4-C5 -52°; C6-C7-C8-O9 -18°; C7-C8-C10-Cl11 169°; C10-C12-C13-C14 -160°; N16-C17-O18-H41 164°; N2 on C4 equatorial; C8 on C7 equatorial; C20 on C19 axial, 2.49
5: C1-N2-C4-C5 -76°; C6-C7-C8-O9 -83°; C7-C8-C10-Cl11 -6°; C10-C12-C13-C14 156°; N16-C17-O18-H41 -163°; N2 on C4 axial; C8 on C7 axial; C20 on C19 equatorial, 5.27